**Calculated conformers (isolated molecules, atoms numbered as in the SMILES, hydrogens last, ±0.1 kcal/mol)**

C1CO[C@@H]2C[C@@H]3CCOC[C@H]3CCC[C@H]2C1:

conformer  shape                                                                                   ΔE (kcal/mol)
1          C5 on C4 equatorial; C14 on C15 equatorial; C5 on C6 equatorial; C12 on C11 equatorial  0.00
2          differs in other angles                                                                 4.82
3          differs in other angles                                                                 5.18

C1CO[C@@H]2C[C@H]3CCOC[C@@H]3CCC[C@@H]2C1:

conformer  shape                                                                              ΔE (kcal/mol)
1          C5 on C4 equatorial; C14 on C15 axial; C5 on C6 equatorial; C12 on C11 equatorial  0.00
2          differs in other angles                                                            4.33
3          differs in other angles                                                            5.85